# Reaction enthalpies from bond strengths, calculated (isolated molecules, 298.15 K, bond dissociation enthalpies in kJ/mol, ±3 kJ/mol)

C=Cc1cccc(NCN(C)C)c1 + chlorine (ClCl) -> C=Cc1cccc(NCN(C)C)c1Cl + hydrogen chloride (Cl): ΔH -125.7 kJ/mol
  broken: C-H in C=Cc1cccc(NCN(C)C)c1 469.3, Cl-Cl in chlorine (ClCl) 242.0
  formed: C-Cl in C=Cc1cccc(NCN(C)C)c1Cl 405.9, H-Cl in hydrogen chloride (Cl) 431.1